Bond lengths and angles (calculated, isolated molecules, atoms numbered as in the SMILES, hydrogens last):

O/N=C(/Br)CC(F)F

| bond | length (Å) |
| --- | --- |
| O1-N2 | 1.406 |
| N2=C3 | 1.273 |
| C3-Br4 | 1.877 |
| C3-C5 | 1.497 |
| C5-C6 | 1.512 |
| C6-F7 | 1.357 |
| C6-F8 | 1.357 |

| angle | value (degrees) |
| --- | --- |
| O1-N2-C3 | 110.1 |
| N2-C3-Br4 | 115.5 |
| N2-C3-C5 | 126.1 |
| Br4-C3-C5 | 118.4 |
| C3-C5-C6 | 111.3 |
| C5-C6-F7 | 108.9 |
| C5-C6-F8 | 109.9 |
| F7-C6-F8 | 107.2 |

CC(C)OC(=O)C[S@@](C)=O

| bond | length (Å) |
| --- | --- |
| C1-C2 | 1.510 |
| C2-C3 | 1.513 |
| C2-O4 | 1.453 |
| O4-C5 | 1.330 |
| C5=O6 | 1.208 |
| C5-C7 | 1.504 |
| C7-S8 | 1.828 |
| S8-C9 | 1.794 |
| S8=O10 | 1.480 |

| angle | value (degrees) |
| --- | --- |
| C1-C2-C3 | 113.2 |
| C1-C2-O4 | 105.6 |
| C3-C2-O4 | 108.8 |
| C2-O4-C5 | 116.4 |
| O4-C5-O6 | 125.3 |
| O4-C5-C7 | 110.9 |
| O6-C5-C7 | 123.8 |
| C5-C7-S8 | 109.7 |
| C7-S8-C9 | 97.6 |
| C7-S8-O10 | 106.8 |
| C9-S8-O10 | 106.8 |

C=Cc1ccnc(Br)c1COC(F)(F)F

| bond | length (Å) |
| --- | --- |
| C1=C2 | 1.335 |
| C2-C3 | 1.473 |
| C3:C4 | 1.395 |
| C4:C5 | 1.382 |
| C5:N6 | 1.338 |
| N6:C7 | 1.317 |
| C7-Br8 | 1.899 |
| C7:C9 | 1.399 |
| C9-C10 | 1.494 |
| C10-O11 | 1.445 |
| O11-C12 | 1.339 |
| C12-F13 | 1.336 |
| C12-F14 | 1.319 |
| C12-F15 | 1.342 |
| C9:C3 | 1.402 |

| angle | value (degrees) |
| --- | --- |
| C1-C2-C3 | 123.7 |
| C2-C3-C4 | 121.0 |
| C2-C3-C9 | 120.8 |
| C4-C3-C9 | 118.2 |
| C3-C4-C5 | 119.2 |
| C4-C5-N6 | 123.4 |
| C5-N6-C7 | 116.9 |
| N6-C7-Br8 | 114.6 |
| N6-C7-C9 | 125.4 |
| Br8-C7-C9 | 120.0 |
| C7-C9-C10 | 122.6 |
| C7-C9-C3 | 116.9 |
| C10-C9-C3 | 120.5 |
| C9-C10-O11 | 107.4 |

O=[N+]([O-])[C@@H]1CCCC[C@@H]1SCn1cnnn1

| bond | length (Å) |
| --- | --- |
| O1=N2 | 1.221 |
| N2-O3 | 1.224 |
| N2-C4 | 1.502 |
| C4-C5 | 1.528 |
| C5-C6 | 1.525 |
| C6-C7 | 1.523 |
| C7-C8 | 1.525 |
| C8-C9 | 1.528 |
| C9-S10 | 1.815 |
| S10-C11 | 1.803 |
| C11-N12 | 1.447 |
| N12:C13 | 1.340 |
| C13:N14 | 1.313 |
| N14:N15 | 1.358 |
| N15:N16 | 1.290 |
| C9-C4 | 1.532 |
| N16:N12 | 1.347 |

| angle | value (degrees) |
| --- | --- |
| O1-N2-O3 | 124.8 |
| O1-N2-C4 | 118.4 |
| O3-N2-C4 | 116.8 |
| N2-C4-C5 | 111.5 |
| N2-C4-C9 | 110.3 |
| C5-C4-C9 | 111.9 |
| C4-C5-C6 | 114.8 |
| C5-C6-C7 | 110.9 |
| C6-C7-C8 | 111.0 |
| C7-C8-C9 | 110.3 |
| C8-C9-S10 | 107.4 |
| C8-C9-C4 | 113.8 |
| S10-C9-C4 | 114.1 |
| C9-S10-C11 | 101.1 |

CC(=O)N[C@@H]1[C@H](CO)CC[C@H](S(C)(=O)=O)CN1C#N

| bond | length (Å) |
| --- | --- |
| C1-C2 | 1.504 |
| C2=O3 | 1.226 |
| C2-N4 | 1.355 |
| N4-C5 | 1.446 |
| C5-C6 | 1.528 |
| C6-C7 | 1.535 |
| C7-O8 | 1.405 |
| C6-C9 | 1.529 |
| C9-C10 | 1.526 |
| C10-C11 | 1.531 |
| C11-S12 | 1.797 |
| S12-C13 | 1.764 |
| S12=O14 | 1.441 |
| S12=O15 | 1.433 |
| C11-C16 | 1.530 |
| C16-N17 | 1.454 |
| N17-C18 | 1.329 |
| C18#N19 | 1.164 |
| N17-C5 | 1.469 |

| angle | value (degrees) |
| --- | --- |
| C1-C2-O3 | 122.1 |
| C1-C2-N4 | 115.4 |
| O3-C2-N4 | 122.5 |
| C2-N4-C5 | 122.0 |
| N4-C5-C6 | 113.1 |
| N4-C5-N17 | 108.3 |
| C6-C5-N17 | 112.6 |
| C5-C6-C7 | 108.2 |
| C5-C6-C9 | 114.4 |
| C7-C6-C9 | 108.8 |
| C6-C7-O8 | 113.5 |
| C6-C9-C10 | 115.8 |
| C9-C10-C11 | 116.8 |
| C10-C11-S12 | 110.0 |

CC(=O)c1cccc(C(=O)OCCN)c1

| bond | length (Å) |
| --- | --- |
| C1-C2 | 1.507 |
| C2=O3 | 1.214 |
| C2-C4 | 1.496 |
| C4:C5 | 1.395 |
| C5:C6 | 1.392 |
| C6:C7 | 1.387 |
| C7:C8 | 1.396 |
| C8-C9 | 1.489 |
| C9=O10 | 1.206 |
| C9-O11 | 1.339 |
| O11-C12 | 1.440 |
| C12-C13 | 1.505 |
| C13-N14 | 1.458 |
| C8:C15 | 1.389 |
| C15:C4 | 1.395 |

| angle | value (degrees) |
| --- | --- |
| C1-C2-O3 | 121.0 |
| C1-C2-C4 | 118.6 |
| O3-C2-C4 | 120.4 |
| C2-C4-C5 | 122.4 |
| C2-C4-C15 | 118.1 |
| C5-C4-C15 | 119.5 |
| C4-C5-C6 | 120.3 |
| C5-C6-C7 | 120.0 |
| C6-C7-C8 | 119.9 |
| C7-C8-C9 | 117.9 |
| C7-C8-C15 | 120.1 |
| C9-C8-C15 | 122.0 |
| C8-C9-O10 | 124.0 |
| C8-C9-O11 | 112.3 |